Vibrations of N#Cc1ccnc2cc(CO[C@@H]3OCCC[C@H]4SCC[C@@H]34)cnc12, C18H19N3O2S (calculated, isolated molecules, harmonic)

Frequencies (harmonic, cm-1): 11, 17, 22, 52, 64, 92, 99, 126, 145, 166, 174, 202, 230, 250, 266, 287, 315, 339, 356, 377, 381, 393, 445, 446, 455, 485, 499, 551, 570, 588, 596, 608, 619, 633, 651, 678, 703, 707, 725, 756, 822, 827, 844, 856, 870, 873, 904, 928, 942, 968, 974, 974, 977, 989, 996, 1012, 1041, 1043, 1053, 1068, 1074, 1092, 1096, 1099, 1133, 1155, 1182, 1192, 1204, 1219, 1220, 1246, 1257, 1276, 1282, 1286, 1299, 1302, 1317, 1333, 1333, 1349, 1364, 1370, 1377, 1387, 1397, 1399, 1410, 1415, 1430, 1449, 1490, 1495, 1498, 1501, 1506, 1510, 1528, 1531, 1608, 1626, 1663, 2287, 3034, 3035, 3046, 3052, 3054, 3056, 3058, 3059, 3068, 3082, 3108, 3112, 3114, 3117, 3126, 3162, 3179, 3192, 3217
Zero-point energy: 218.9 kcal/mol
Entropy at 298.15 K (vibrations below 60 cm^-1 counted as 60): 612.6 J/(mol K)
Rotational constants (GHz): 0.414, 0.128, 0.118